# Calculated reaction thermochemistry (gas phase, 298.15 K, ±3 kJ/mol)

reaction: reaction enthalpy (kJ/mol), ΔG (kJ/mol)
- CC(=O)ONCCC#N + chlorine (ClCl) → CC(=O)ONC(Cl)CC#N + hydrogen chloride (Cl): -126, -126
- CC(=O)ONCCC#N + methane (C) → hydrogen cyanide (C#N) + CCCNOC(C)=O: 41, 36
- CC(=O)ONCCC#N + chlorine (ClCl) → N#CCCNOC(=O)CCl + hydrogen chloride (Cl): -93, -90
- Sc1cccnc1Br + chlorine (ClCl) → Sc1c(Cl)ccnc1Br + hydrogen chloride (Cl): -119, -115
- Sc1cccnc1Br + nitric acid (O[N+](=O)[O-]) → O=[N+]([O-])c1ccc(S)c(Br)n1 + water (O): -114, -108
- Sc1cccnc1Br + chlorine (ClCl) → Sc1ccc(Cl)nc1Br + hydrogen chloride (Cl): -124, -122
- Sc1cccnc1Br + hydrogen chloride (Cl) → Sc1cccnc1Cl + hydrogen bromide (Br): 2, 2
- C=CCCC(=O)C=CO + hydrogen bromide (Br) → O=C(C=CO)CCCCBr: -72, -25
- C=CCCC(=O)C=CO + hydrogen ([H][H]) → C=CCCC(O)C=CO: -16, 17
- C=CCCC(=O)C=CO + hydroxylamine (NO) → C=CCCC(C=CO)=NO + water (O): -31, -26
- C=CCCC(=O)C=CO + water (O) → C=CCCC(O)(O)C=CO: 21, 69
- OCc1noc(Br)n1 + chlorine (ClCl) → OC(Cl)c1noc(Br)n1 + hydrogen chloride (Cl): -127, -124
- OCc1noc(Br)n1 + hydrogen chloride (Cl) → OCc1noc(Cl)n1 + hydrogen bromide (Br): 3, 3
- OCc1noc(Br)n1 → O=Cc1noc(Br)n1 + hydrogen ([H][H]): 93, 58